# Bonds broken and formed (computed, gas phase, 298.15 K, bond dissociation enthalpies in kJ/mol, machine-learned potential, ±2 kJ/mol)

O=[N+]([O-])c1nnc[nH]1 + hydrogen bromide, Br -> O=[N+]([O-])c1nnc(Br)[nH]1 + hydrogen, [H][H]
Broken: C-H in O=[N+]([O-])c1nnc[nH]1 502, Br-H in hydrogen bromide, Br 365
Formed: C-Br in O=[N+]([O-])c1nnc(Br)[nH]1 354, H-H in hydrogen, [H][H] 435
ΔH = 867 - 789 = 78 kJ/mol

NC(=O)CC=O + hydrogen peroxide, OO -> O=CCC(=O)O + hydroxylamine, NO
Broken: C-N in NC(=O)CC=O 423, O-O in hydrogen peroxide, OO 210
Formed: C-O in O=CCC(=O)O 458, N-O in hydroxylamine, NO 266
ΔH = 633 - 724 = -91 kJ/mol

NC(=O)c1c[nH]cn1 + methane, C -> methylamine, CN + O=Cc1c[nH]cn1
Broken: N-C in NC(=O)c1c[nH]cn1 433, C-H in methane, C 438
Formed: N-C in methylamine, CN 352, C-H in O=Cc1c[nH]cn1 386
ΔH = 871 - 738 = 133 kJ/mol

CC(=O)Nc1ccc2nc(F)[nH]c2c1 + chloromethane, CCl -> fluoromethane, CF + CC(=O)Nc1ccc2nc(Cl)[nH]c2c1
Broken: F-C in CC(=O)Nc1ccc2nc(F)[nH]c2c1 543, C-Cl in chloromethane, CCl 350
Formed: F-C in fluoromethane, CF 461, C-Cl in CC(=O)Nc1ccc2nc(Cl)[nH]c2c1 413
ΔH = 893 - 874 = 19 kJ/mol

CC(C)c1cccc(C=O)c1 + hydrogen sulfide, S -> O=CS + isopropylbenzene, CC(C)c1ccccc1
Broken: C-C in CC(C)c1cccc(C=O)c1 415, S-H in hydrogen sulfide, S 380
Formed: C-S in O=CS 309, C-H in isopropylbenzene, CC(C)c1ccccc1 470
ΔH = 795 - 779 = 16 kJ/mol